Computed bond dissociation enthalpies of CS(=O)(=O)CC=CCC(F)(F)F (isolated molecules, 298.15 K, ±2 kJ/mol)

bond	radicals formed	bond dissociation enthalpy (kJ/mol)
C-S	C[S](=O)=O + [CH2]C=CCC(F)(F)F	244
C-S	[CH3] + O=[S](=O)CC=CCC(F)(F)F	305
C-C	[CH2]C=CCS(C)(=O)=O + F[C](F)F	360
C-H	CS(=O)(=O)[CH]C=CCC(F)(F)F + [H]	371
C-H	CS(=O)(=O)CC=C[CH]C(F)(F)F + [H]	376
C-C	[CH]=CCS(C)(=O)=O + [CH2]C(F)(F)F	437
C-H	[CH2]S(=O)(=O)CC=CCC(F)(F)F + [H]	438
C-C	[CH2]S(C)(=O)=O + [CH]=CCC(F)(F)F	441
C-H	CS(=O)(=O)CC=[C]CC(F)(F)F + [H]	462
C-H	CS(=O)(=O)C[C]=CCC(F)(F)F + [H]	463
C-F	CS(=O)(=O)CC=CC[C](F)F + [F]	534